## Reaction enthalpies from bond strengths, computed (isolated molecules, 298.15 K, bond dissociation enthalpies in kJ/mol, ±1.9 kJ/mol)

C=CCC=NCN + water (O) -> C=CCC(O)=NCN + hydrogen ([H][H]): ΔH 16 kJ/mol
  broken: C-H in C=CCC=NCN 406, O-H in water (O) 496
  formed: C-O in C=CCC(O)=NCN 451, H-H in hydrogen ([H][H]) 435